Reaction enthalpies from bond strengths (calculated, isolated molecules, 298.15 K, bond dissociation enthalpies in kJ/mol, machine-learned potential, ±2 kJ/mol)

O=S(=O)(O)OC=CCl + hydrogen peroxide, OO -> O=S(=O)(O)O + OOC=CCl: ΔH -20 kJ/mol
  broken: S-O in O=S(=O)(O)OC=CCl 226, O-O in hydrogen peroxide, OO 210
  formed: S-O in O=S(=O)(O)O 389, O-O in OOC=CCl 67